# Electron affinities of radicals, computed (gas phase, 298.15 K, from a machine-learned potential, ±0.02 eV)

radical	anion	electron affinity (eV)
O=c1cc([S])cc[nH]1	O=c1cc([S-])cc[nH]1	2.941
O=C1C=C(S)C=C[N]1	O=c1cc(S)cc[n-]1	2.943
O=C1C=CC=C[N]1	O=c1cccc[n-]1	2.704